# Conformers (calculated, gas phase, atoms numbered as in the SMILES, hydrogens last, ±0.1 kcal/mol)

## CO[C@@H]1CC[C@@]2(SC)NCC[C@@H](CCO)C[C@@H]2[C@@H]1NCC#N

{"conformer": "1", "shape": "C1-O2-C3-C4 -70°; C5-C6-S7-C8 -169°; C11-C12-C13-C14 179°; C12-C13-C14-O15 56°; C13-C14-O15-H44 179°; O2 on C3 equatorial; S7 on C6 axial; N9 on C6 equatorial; C16 on C17 equatorial; N19 on C18 axial", "energy_above_the_lowest_kcal_per_mol": 0.00}
{"conformer": "2", "shape": "C1-O2-C3-C4 -163°; C5-C6-S7-C8 66°; C11-C12-C13-C14 -72°; C12-C13-C14-O15 72°; C13-C14-O15-H44 65°; O2 on C3 equatorial; S7 on C6 axial; N9 on C6 equatorial; C16 on C17 equatorial; N19 on C18 axial; hydrogen bond N19-H···O2 2.18 Å", "energy_above_the_lowest_kcal_per_mol": 0.46}
{"conformer": "3", "shape": "C1-O2-C3-C4 28°; C5-C6-S7-C8 47°; C11-C12-C13-C14 179°; C12-C13-C14-O15 173°; C13-C14-O15-H44 165°; O2 on C3 equatorial; S7 on C6 axial; N9 on C6 equatorial; C16 on C17 equatorial; N19 on C18 axial", "energy_above_the_lowest_kcal_per_mol": 1.52}
{"conformer": "4", "shape": "C1-O2-C3-C4 -74°; C5-C6-S7-C8 52°; C11-C12-C13-C14 -164°; C12-C13-C14-O15 -65°; C13-C14-O15-H44 -64°; O2 on C3 equatorial; S7 on C6 axial; N9 on C6 equatorial; C16 on C17 equatorial; N19 on C18 axial", "energy_above_the_lowest_kcal_per_mol": 2.05}
{"conformer": "5", "shape": "C1-O2-C3-C4 -180°; C5-C6-S7-C8 52°; C11-C12-C13-C14 -176°; C12-C13-C14-O15 172°; C13-C14-O15-H44 63°; O2 on C3 equatorial; S7 on C6 axial; N9 on C6 equatorial; C16 on C17 equatorial; N19 on C18 axial", "energy_above_the_lowest_kcal_per_mol": 3.28}

## CC(=O)O/N=C\ON[C@@H]1Cc2cncc(Cc3nc(N)ns3)c2O1

{"conformer": "1", "shape": "C1-C2-O4-N5 -168°; C2-O4-N5-C6 -177°; N5-C6-O7-N8 -157°; C6-O7-N8-C9 116°; O7-N8-C9-C10 51°; hydrogen bond N20-H···O3 2.01 Å", "energy_above_the_lowest_kcal_per_mol": 0.00}
{"conformer": "2", "shape": "C1-C2-O4-N5 180°; C2-O4-N5-C6 -167°; N5-C6-O7-N8 162°; C6-O7-N8-C9 -117°; O7-N8-C9-C10 58°", "energy_above_the_lowest_kcal_per_mol": 0.14}
{"conformer": "3", "shape": "C1-C2-O4-N5 -180°; C2-O4-N5-C6 -169°; N5-C6-O7-N8 -18°; C6-O7-N8-C9 151°; O7-N8-C9-C10 53°; hydrogen bond N20-H···O3 2.18 Å", "energy_above_the_lowest_kcal_per_mol": 2.52}
{"conformer": "4", "shape": "C1-C2-O4-N5 1°; C2-O4-N5-C6 164°; N5-C6-O7-N8 -154°; C6-O7-N8-C9 83°; O7-N8-C9-C10 49°", "energy_above_the_lowest_kcal_per_mol": 3.13}
{"conformer": "5", "shape": "C1-C2-O4-N5 180°; C2-O4-N5-C6 170°; N5-C6-O7-N8 -169°; C6-O7-N8-C9 116°; O7-N8-C9-C10 179°", "energy_above_the_lowest_kcal_per_mol": 4.02}

## NC(=O)C[C@@H](N)CCc1ccccc1

{"conformer": "1", "shape": "H15-N1-C2-O3 163°; N1-C2-C4-C5 57°; C2-C4-C5-N6 -73°; C4-C5-N6-H20 -69°; C4-C5-C7-C8 59°; hydrogen bond N1-H···N6 2.11 Å", "energy_above_the_lowest_kcal_per_mol": 0.00}
{"conformer": "2", "shape": "H15-N1-C2-O3 -5°; N1-C2-C4-C5 -45°; C2-C4-C5-N6 71°; C4-C5-N6-H20 71°; C4-C5-C7-C8 -180°; hydrogen bond N1-H···N6 2.06 Å", "energy_above_the_lowest_kcal_per_mol": 0.70}
{"conformer": "3", "shape": "H15-N1-C2-O3 178°; N1-C2-C4-C5 -35°; C2-C4-C5-N6 69°; C4-C5-N6-H20 -178°; C4-C5-C7-C8 164°; hydrogen bond N1-H···N6 2.03 Å", "energy_above_the_lowest_kcal_per_mol": 1.19}
{"conformer": "4", "shape": "H15-N1-C2-O3 167°; N1-C2-C4-C5 51°; C2-C4-C5-N6 -70°; C4-C5-N6-H20 -65°; C4-C5-C7-C8 174°; hydrogen bond N1-H···N6 2.08 Å", "energy_above_the_lowest_kcal_per_mol": 1.47}
{"conformer": "5", "shape": "H15-N1-C2-O3 170°; N1-C2-C4-C5 -178°; C2-C4-C5-N6 62°; C4-C5-N6-H20 60°; C4-C5-C7-C8 176°; hydrogen bond N6-H···O3 2.28 Å", "energy_above_the_lowest_kcal_per_mol": 1.76}

## C[C@@H]1C[C@@H]1C(=O)O

{"conformer": "1", "shape": "C3-C4-C5-O6 -19°; C4-C5-O7-H15 180°", "energy_above_the_lowest_kcal_per_mol": 0.00}
{"conformer": "2", "shape": "C3-C4-C5-O6 161°; C4-C5-O7-H15 -179°", "energy_above_the_lowest_kcal_per_mol": 1.68}
{"conformer": "3", "shape": "C3-C4-C5-O6 -14°; C4-C5-O7-H15 1°", "energy_above_the_lowest_kcal_per_mol": 4.91}
{"conformer": "4", "shape": "C3-C4-C5-O6 -165°; C4-C5-O7-H15 8°", "energy_above_the_lowest_kcal_per_mol": 7.50}